Conformers, computed (isolated molecules, atoms numbered as in the SMILES, hydrogens last, from a machine-learned potential, ±0.4 kJ/mol):

**CN(C)/C=C\C=C\N**

conformer	shape	ΔE (kJ/mol)
1	C1-N2-C4-C5 -5°; C4-C5-C6-C7 -178°; C6-C7-N8-H19 -148°	0.0
2	C1-N2-C4-C5 -68°; C4-C5-C6-C7 -13°; C6-C7-N8-H19 -18°	5.8
3	C1-N2-C4-C5 -145°; C4-C5-C6-C7 53°; C6-C7-N8-H19 -144°	11.0

**FC(F)(F)Oc1ccc2[nH]ccc2n1**

conformer	shape	ΔE (kJ/mol)
1	F1-C2-O5-C6 -61°; C2-O5-C6-C7 180°	0.0
2	F1-C2-O5-C6 -61°; C2-O5-C6-C7 0°	8.6

**Br/C=C/C=C/C=C\c1ccco1**

conformer	shape	ΔE (kJ/mol)
1	C2-C3-C4-C5 -180°; C4-C5-C6-C7 180°; C6-C7-C8-C9 -180°	0.0
2	C2-C3-C4-C5 180°; C4-C5-C6-C7 174°; C6-C7-C8-C9 -24°	5.2
3	C2-C3-C4-C5 30°; C4-C5-C6-C7 180°; C6-C7-C8-C9 179°	12.7
4	C2-C3-C4-C5 -30°; C4-C5-C6-C7 173°; C6-C7-C8-C9 -24°	17.7
5	C2-C3-C4-C5 180°; C4-C5-C6-C7 37°; C6-C7-C8-C9 -176°	22.5